Bond dissociation enthalpy by substituent, calculated (isolated molecules, 298.15 K, ±2 kJ/mol):

| substituent | molecule | product | bond dissociation enthalpy (kJ/mol) |
| --- | --- | --- | --- |
| phenyl | O=C(OCc1ccccc1)c1cccc(Cl)c1 | O=C(O[CH]c1ccccc1)c1cccc(Cl)c1 + [H] | 361 |
| ethynyl | C#CCOC(=O)c1cccc(Cl)c1 | C#C[CH]OC(=O)c1cccc(Cl)c1 + [H] | 366 |
| formyl | O=CCOC(=O)c1cccc(Cl)c1 | O=C[CH]OC(=O)c1cccc(Cl)c1 + [H] | 370 |
| carboxy | O=C(O)COC(=O)c1cccc(Cl)c1 | O=C(O)[CH]OC(=O)c1cccc(Cl)c1 + [H] | 387 |
| carbamoyl | NC(=O)COC(=O)c1cccc(Cl)c1 | NC(=O)[CH]OC(=O)c1cccc(Cl)c1 + [H] | 388 |
| methylthio | CSCOC(=O)c1cccc(Cl)c1 | CS[CH]OC(=O)c1cccc(Cl)c1 + [H] | 395 |
| mercapto | O=C(OCS)c1cccc(Cl)c1 | O=C(O[CH]S)c1cccc(Cl)c1 + [H] | 405 |
| methyl | CCOC(=O)c1cccc(Cl)c1 | C[CH]OC(=O)c1cccc(Cl)c1 + [H] | 409 |
| methoxy | COCOC(=O)c1cccc(Cl)c1 | CO[CH]OC(=O)c1cccc(Cl)c1 + [H] | 410 |
| hydroxy | O=C(OCO)c1cccc(Cl)c1 | O=C(O[CH]O)c1cccc(Cl)c1 + [H] | 410 |
| isopropyl | CC(C)COC(=O)c1cccc(Cl)c1 | CC(C)[CH]OC(=O)c1cccc(Cl)c1 + [H] | 411 |
| amino | NCOC(=O)c1cccc(Cl)c1 | N[CH]OC(=O)c1cccc(Cl)c1 + [H] | 411 |
| benzyl | O=C(OCCc1ccccc1)c1cccc(Cl)c1 | O=C(O[CH]Cc1ccccc1)c1cccc(Cl)c1 + [H] | 412 |
| tert-butyl | CC(C)(C)COC(=O)c1cccc(Cl)c1 | CC(C)(C)[CH]OC(=O)c1cccc(Cl)c1 + [H] | 413 |
| methylsulfonyl | CS(=O)(=O)COC(=O)c1cccc(Cl)c1 | CS(=O)(=O)[CH]OC(=O)c1cccc(Cl)c1 + [H] | 415 |
| H | COC(=O)c1cccc(Cl)c1 | [CH2]OC(=O)c1cccc(Cl)c1 + [H] | 416 |
| acetamido | CC(=O)NCOC(=O)c1cccc(Cl)c1 | CC(=O)N[CH]OC(=O)c1cccc(Cl)c1 + [H] | 417 |
| trifluoromethyl | O=C(OCC(F)(F)F)c1cccc(Cl)c1 | O=C(O[CH]C(F)(F)F)c1cccc(Cl)c1 + [H] | 418 |
| nitro | O=C(OC[N+](=O)[O-])c1cccc(Cl)c1 | O=C(O[CH][N+](=O)[O-])c1cccc(Cl)c1 + [H] | 419 |
| fluoro | O=C(OCF)c1cccc(Cl)c1 | O=C(O[CH]F)c1cccc(Cl)c1 + [H] | 424 |

| substituent | molecule | product | bond dissociation enthalpy (kJ/mol) |
| --- | --- | --- | --- |
| methyl | Cc1cccc(C(=O)NCCc2ccccc2)c1 | Cc1cccc(C([NH])=O)c1 + [CH2]Cc1ccccc1 | 405 |
| H | O=C(NCCc1ccccc1)c1ccccc1 | [NH]C(=O)c1ccccc1 + [CH2]Cc1ccccc1 | 405 |
| amino | Nc1cccc(C(=O)NCCc2ccccc2)c1 | [NH]C(=O)c1cccc(N)c1 + [CH2]Cc1ccccc1 | 405 |
| mercapto | O=C(NCCc1ccccc1)c1cccc(S)c1 | [NH]C(=O)c1cccc(S)c1 + [CH2]Cc1ccccc1 | 406 |
| hydroxy | O=C(NCCc1ccccc1)c1cccc(O)c1 | [NH]C(=O)c1cccc(O)c1 + [CH2]Cc1ccccc1 | 406 |
| fluoro | O=C(NCCc1ccccc1)c1cccc(F)c1 | [NH]C(=O)c1cccc(F)c1 + [CH2]Cc1ccccc1 | 406 |
| chloro | O=C(NCCc1ccccc1)c1cccc(Cl)c1 | [NH]C(=O)c1cccc(Cl)c1 + [CH2]Cc1ccccc1 | 407 |
| bromo | O=C(NCCc1ccccc1)c1cccc(Br)c1 | [NH]C(=O)c1cccc(Br)c1 + [CH2]Cc1ccccc1 | 408 |

| substituent | molecule | product | bond dissociation enthalpy (kJ/mol) |
| --- | --- | --- | --- |
| aminomethyl | CCOC(=O)NCCN | C[CH]OC(=O)NCCN + [H] | 407 |
| H | CCOC(=O)NC | C[CH]OC(=O)NC + [H] | 408 |
| acetyl | CCOC(=O)NCC(C)=O | C[CH]OC(=O)NCC(C)=O + [H] | 408 |
| cyclopropyl | CCOC(=O)NCC1CC1 | C[CH]OC(=O)NCC1CC1 + [H] | 408 |
| tert-butyl | CCOC(=O)NCC(C)(C)C | C[CH]OC(=O)NCC(C)(C)C + [H] | 408 |
| phenyl | CCOC(=O)NCc1ccccc1 | C[CH]OC(=O)NCc1ccccc1 + [H] | 408 |
| dimethylamino | CCOC(=O)NCN(C)C | C[CH]OC(=O)NCN(C)C + [H] | 409 |
| vinyl | C=CCNC(=O)OCC | C=CCNC(=O)O[CH]C + [H] | 409 |
| amino | CCOC(=O)NCN | C[CH]OC(=O)NCN + [H] | 409 |
| formyl | CCOC(=O)NCC=O | C[CH]OC(=O)NCC=O + [H] | 409 |
| carboxy | CCOC(=O)NCC(=O)O | C[CH]OC(=O)NCC(=O)O + [H] | 409 |
| ethynyl | C#CCNC(=O)OCC | C#CCNC(=O)O[CH]C + [H] | 409 |
| acetoxy | CCOC(=O)NCOC(C)=O | C[CH]OC(=O)NCOC(C)=O + [H] | 410 |
| hydroxy | CCOC(=O)NCO | C[CH]OC(=O)NCO + [H] | 410 |
| methylsulfonyl | CCOC(=O)NCS(C)(=O)=O | C[CH]OC(=O)NCS(C)(=O)=O + [H] | 410 |
| chloro | CCOC(=O)NCCl | C[CH]OC(=O)NCCl + [H] | 411 |
| hydroxymethyl | CCOC(=O)NCCO | C[CH]OC(=O)NCCO + [H] | 411 |
| cyano | CCOC(=O)NCC#N | C[CH]OC(=O)NCC#N + [H] | 411 |
| nitro | CCOC(=O)NC[N+](=O)[O-] | C[CH]OC(=O)NC[N+](=O)[O-] + [H] | 413 |
| fluoro | CCOC(=O)NCF | C[CH]OC(=O)NCF + [H] | 416 |